Bond dissociation enthalpy by substituent (calculated, gas phase, 298.15 K, ±2 kJ/mol):

substituent	molecule	product	bond dissociation enthalpy (kJ/mol)
nitro	CS(=O)(=O)C1CCN([N+](=O)[O-])CC1	CS(=O)(=O)C1C[CH]N([N+](=O)[O-])CC1 + [H]	391
ethynyl	C#CN1CCC(S(C)(=O)=O)CC1	C#CN1[CH]CC(S(C)(=O)=O)CC1 + [H]	391
cyano	CS(=O)(=O)C1CCN(C#N)CC1	CS(=O)(=O)C1C[CH]N(C#N)CC1 + [H]	398
methylthio	CSN1CCC(S(C)(=O)=O)CC1	CSN1[CH]CC(S(C)(=O)=O)CC1 + [H]	390
dimethylamino	CN(C)N1CCC(S(C)(=O)=O)CC1	CN(C)N1[CH]CC(S(C)(=O)=O)CC1 + [H]	387
formyl	CS(=O)(=O)C1CCN(C=O)CC1	CS(=O)(=O)C1C[CH]N(C=O)CC1 + [H]	391
methoxycarbonyl	COC(=O)N1CCC(S(C)(=O)=O)CC1	COC(=O)N1[CH]CC(S(C)(=O)=O)CC1 + [H]	391
aminomethyl	CS(=O)(=O)C1CCN(CN)CC1	CS(=O)(=O)C1C[CH]N(CN)CC1 + [H]	383
tert-butyl	CC(C)(C)N1CCC(S(C)(=O)=O)CC1	CC(C)(C)N1[CH]CC(S(C)(=O)=O)CC1 + [H]	382
mercapto	CS(=O)(=O)C1CCN(S)CC1	CS(=O)(=O)C1C[CH]N(S)CC1 + [H]	394
amino	CS(=O)(=O)C1CCN(N)CC1	CS(=O)(=O)C1C[CH]N(N)CC1 + [H]	389
hydroxy	CS(=O)(=O)C1CCN(O)CC1	CS(=O)(=O)C1C[CH]N(O)CC1 + [H]	398
methylsulfonyl	CS(=O)(=O)C1CCN(S(C)(=O)=O)CC1	CS(=O)(=O)C1C[CH]N(S(C)(=O)=O)CC1 + [H]	397
acetamido	CC(=O)NN1CCC(S(C)(=O)=O)CC1	CC(=O)NN1[CH]CC(S(C)(=O)=O)CC1 + [H]	396
carboxy	CS(=O)(=O)C1CCN(C(=O)O)CC1	CS(=O)(=O)C1C[CH]N(C(=O)O)CC1 + [H]	394
methyl	CN1CCC(S(C)(=O)=O)CC1	CN1[CH]CC(S(C)(=O)=O)CC1 + [H]	386
vinyl	C=CN1CCC(S(C)(=O)=O)CC1	C=CN1[CH]CC(S(C)(=O)=O)CC1 + [H]	383
acetoxy	CC(=O)ON1CCC(S(C)(=O)=O)CC1	CC(=O)ON1[CH]CC(S(C)(=O)=O)CC1 + [H]	399
H	CS(=O)(=O)C1CCNCC1	CS(=O)(=O)C1C[CH]NCC1 + [H]	385
cyclopropyl	CS(=O)(=O)C1CCN(C2CC2)CC1	CS(=O)(=O)C1C[CH]N(C2CC2)CC1 + [H]	386
methoxy	CON1CCC(S(C)(=O)=O)CC1	CON1[CH]CC(S(C)(=O)=O)CC1 + [H]	397
isopropyl	CC(C)N1CCC(S(C)(=O)=O)CC1	CC(C)N1[CH]CC(S(C)(=O)=O)CC1 + [H]	381
ethyl	CCN1CCC(S(C)(=O)=O)CC1	CCN1[CH]CC(S(C)(=O)=O)CC1 + [H]	385
phenyl	CS(=O)(=O)C1CCN(c2ccccc2)CC1	CS(=O)(=O)C1C[CH]N(c2ccccc2)CC1 + [H]	386
hydroxymethyl	CS(=O)(=O)C1CCN(CO)CC1	CS(=O)(=O)C1C[CH]N(CO)CC1 + [H]	390
benzyl	CS(=O)(=O)C1CCN(Cc2ccccc2)CC1	CS(=O)(=O)C1C[CH]N(Cc2ccccc2)CC1 + [H]	385
trifluoromethyl	CS(=O)(=O)C1CCN(C(F)(F)F)CC1	CS(=O)(=O)C1C[CH]N(C(F)(F)F)CC1 + [H]	400
carbamoyl	CS(=O)(=O)C1CCN(C(N)=O)CC1	CS(=O)(=O)C1C[CH]N(C(N)=O)CC1 + [H]	387
acetyl	CC(=O)N1CCC(S(C)(=O)=O)CC1	CC(=O)N1[CH]CC(S(C)(=O)=O)CC1 + [H]	387